Bond lengths and angles (computed, gas phase, atoms numbered as in the SMILES, hydrogens last)

**CC(=O)NCOC(=O)NCCl**

| bond | length (Å) |
| --- | --- |
| C1-C2 | 1.506 |
| C2=O3 | 1.214 |
| C2-N4 | 1.372 |
| N4-C5 | 1.418 |
| C5-O6 | 1.443 |
| O6-C7 | 1.341 |
| C7=O8 | 1.209 |
| C7-N9 | 1.367 |
| N9-C10 | 1.414 |
| C10-Cl11 | 1.807 |
| C1-H12 | 1.088 |
| C1-H13 | 1.085 |
| C1-H14 | 1.089 |
| N4-H15 | 1.005 |
| C5-H16 | 1.082 |
| C5-H17 | 1.085 |
| N9-H18 | 1.005 |
| C10-H19 | 1.082 |
| C10-H20 | 1.083 |

| angle | value (degrees) |
| --- | --- |
| C1-C2-O3 | 122.9 |
| C1-C2-N4 | 114.8 |
| O3-C2-N4 | 122.3 |
| C2-N4-C5 | 121.4 |
| N4-C5-O6 | 112.8 |
| C5-O6-C7 | 113.4 |
| O6-C7-O8 | 124.9 |
| O6-C7-N9 | 110.2 |
| O8-C7-N9 | 124.8 |
| C7-N9-C10 | 119.9 |
| N9-C10-Cl11 | 113.0 |

**CC(=O)NCOC(=O)NCc1ccccc1**

| bond | length (Å) |
| --- | --- |
| C1-C2 | 1.505 |
| C2=O3 | 1.216 |
| C2-N4 | 1.371 |
| N4-C5 | 1.422 |
| C5-O6 | 1.438 |
| O6-C7 | 1.349 |
| C7=O8 | 1.214 |
| C7-N9 | 1.358 |
| N9-C10 | 1.462 |
| C10-C11 | 1.509 |
| C11:C12 | 1.395 |
| C12:C13 | 1.389 |
| C13:C14 | 1.392 |
| C14:C15 | 1.391 |
| C15:C16 | 1.392 |
| C16:C11 | 1.393 |
| C1-H17 | 1.088 |
| C1-H18 | 1.085 |
| C1-H19 | 1.091 |
| N4-H20 | 1.006 |
| C5-H21 | 1.084 |
| C5-H22 | 1.083 |
| N9-H23 | 1.006 |
| C10-H24 | 1.086 |
| C10-H25 | 1.089 |
| C12-H26 | 1.084 |
| C13-H27 | 1.081 |
| C14-H28 | 1.081 |
| C15-H29 | 1.081 |
| C16-H30 | 1.081 |

| angle | value (degrees) |
| --- | --- |
| C1-C2-O3 | 122.7 |
| C1-C2-N4 | 115.0 |
| O3-C2-N4 | 122.2 |
| C2-N4-C5 | 120.8 |
| N4-C5-O6 | 112.0 |
| C5-O6-C7 | 113.4 |
| O6-C7-O8 | 123.8 |
| O6-C7-N9 | 111.4 |
| O8-C7-N9 | 124.8 |
| C7-N9-C10 | 122.6 |
| N9-C10-C11 | 112.9 |
| C10-C11-C12 | 120.1 |
| C10-C11-C16 | 120.8 |
| C12-C11-C16 | 119.1 |

**CC(=O)OCNC(=O)OCC#N**

| bond | length (Å) |
| --- | --- |
| C1-C2 | 1.496 |
| C2=O3 | 1.206 |
| C2-O4 | 1.347 |
| O4-C5 | 1.438 |
| C5-N6 | 1.421 |
| N6-C7 | 1.356 |
| C7=O8 | 1.204 |
| C7-O9 | 1.362 |
| O9-C10 | 1.420 |
| C10-C11 | 1.469 |
| C11#N12 | 1.155 |
| C1-H13 | 1.087 |
| C1-H14 | 1.088 |
| C1-H15 | 1.084 |
| C5-H16 | 1.083 |
| C5-H17 | 1.085 |
| N6-H18 | 1.005 |
| C10-H19 | 1.085 |
| C10-H20 | 1.087 |

| angle | value (degrees) |
| --- | --- |
| C1-C2-O3 | 125.7 |
| C1-C2-O4 | 111.4 |
| O3-C2-O4 | 122.9 |
| C2-O4-C5 | 114.1 |
| O4-C5-N6 | 113.0 |
| C5-N6-C7 | 120.6 |
| N6-C7-O8 | 126.5 |
| N6-C7-O9 | 109.6 |
| O8-C7-O9 | 123.9 |
| C7-O9-C10 | 113.8 |
| O9-C10-C11 | 111.3 |
| C10-C11-N12 | 179.0 |

**CC(=O)OCNC(=O)OCC(=O)O**

| bond | length (Å) |
| --- | --- |
| C1-C2 | 1.497 |
| C2=O3 | 1.207 |
| C2-O4 | 1.346 |
| O4-C5 | 1.441 |
| C5-N6 | 1.418 |
| N6-C7 | 1.357 |
| C7=O8 | 1.205 |
| C7-O9 | 1.357 |
| O9-C10 | 1.411 |
| C10-C11 | 1.511 |
| C11=O12 | 1.197 |
| C11-O13 | 1.346 |
| C1-H14 | 1.087 |
| C1-H15 | 1.089 |
| C1-H16 | 1.084 |
| C5-H17 | 1.085 |
| C5-H18 | 1.083 |
| N6-H19 | 1.004 |
| C10-H20 | 1.088 |
| C10-H21 | 1.087 |
| O13-H22 | 0.965 |

| angle | value (degrees) |
| --- | --- |
| C1-C2-O3 | 125.6 |
| C1-C2-O4 | 111.4 |
| O3-C2-O4 | 123.0 |
| C2-O4-C5 | 114.0 |
| O4-C5-N6 | 113.0 |
| C5-N6-C7 | 121.0 |
| N6-C7-O8 | 126.1 |
| N6-C7-O9 | 109.8 |
| O8-C7-O9 | 124.1 |
| C7-O9-C10 | 113.5 |
| O9-C10-C11 | 111.0 |
| C10-C11-O12 | 125.7 |
| C10-C11-O13 | 110.0 |
| O12-C11-O13 | 124.3 |